Calculated conformers (gas phase, atoms numbered as in the SMILES, hydrogens last, ±0.4 kJ/mol):

**CC(=O)N[C@@H](C(=O)O)C1CCC1**

conformer: shape | relative energy (kJ/mol)
1: C1-C2-N4-C5 175°; C2-N4-C5-C6 78°; N4-C5-C6-O7 117°; C5-C6-O8-H18 3°; N4-C5-C9-C10 168°; hydrogen bond O8-H···O3 1.75 Å | 0.0
2: C1-C2-N4-C5 -170°; C2-N4-C5-C6 140°; N4-C5-C6-O7 12°; C5-C6-O8-H18 -178°; N4-C5-C9-C10 50° | 0.4
3: C1-C2-N4-C5 -173°; C2-N4-C5-C6 141°; N4-C5-C6-O7 18°; C5-C6-O8-H18 -177°; N4-C5-C9-C10 63° | 1.3
4: C1-C2-N4-C5 175°; C2-N4-C5-C6 78°; N4-C5-C6-O7 120°; C5-C6-O8-H18 1°; N4-C5-C9-C10 -52°; hydrogen bond O8-H···O3 1.76 Å | 3.9
5: C1-C2-N4-C5 -169°; C2-N4-C5-C6 86°; N4-C5-C6-O7 24°; C5-C6-O8-H18 -178°; N4-C5-C9-C10 65° | 6.6

**O=C(CS)NC[N+](=O)[O-]**

1: O1-C2-C3-S4 -148°; C2-C3-S4-H12 60°; O1-C2-N5-C6 14°; C2-N5-C6-N7 77°; N5-C6-N7-O8 3° | 0.0
2: O1-C2-C3-S4 -166°; C2-C3-S4-H12 70°; O1-C2-N5-C6 -12°; C2-N5-C6-N7 -78°; N5-C6-N7-O8 175° | 2.3
3: O1-C2-C3-S4 91°; C2-C3-S4-H12 -59°; O1-C2-N5-C6 8°; C2-N5-C6-N7 82°; N5-C6-N7-O8 6° | 9.7
4: O1-C2-C3-S4 -95°; C2-C3-S4-H12 -70°; O1-C2-N5-C6 -10°; C2-N5-C6-N7 -80°; N5-C6-N7-O8 -9° | 14.6

**O=[N+]([O-])[C@@H](O)c1nc(Oc2cccc(C(F)F)c2)cs1**

1: O1-N2-C4-O5 -32°; N2-C4-O5-H22 87°; N2-C4-C6-N7 -97°; N7-C8-O9-C10 45°; C8-O9-C10-C11 -156°; hydrogen bond O5-H···N7 2.17 Å | 0.0
2: O1-N2-C4-O5 155°; N2-C4-O5-H22 88°; N2-C4-C6-N7 -100°; N7-C8-O9-C10 47°; C8-O9-C10-C11 31°; hydrogen bond O5-H···N7 2.17 Å | 0.5
3: O1-N2-C4-O5 -25°; N2-C4-O5-H22 92°; N2-C4-C6-N7 -105°; N7-C8-O9-C10 -175°; C8-O9-C10-C11 -107°; hydrogen bond O5-H···N7 2.14 Å | 1.8
4: O1-N2-C4-O5 157°; N2-C4-O5-H22 93°; N2-C4-C6-N7 -107°; N7-C8-O9-C10 -176°; C8-O9-C10-C11 85°; hydrogen bond O5-H···N7 2.14 Å | 2.3
5: O1-N2-C4-O5 -25°; N2-C4-O5-H22 92°; N2-C4-C6-N7 -104°; N7-C8-O9-C10 170°; C8-O9-C10-C11 124°; hydrogen bond O5-H···N7 2.14 Å | 2.3

**O=C1C=CC[C@@H](Cc2ccccc2)C1**

1: C5-C6-C7-C8 -61°; C6-C7-C8-C9 104° | 0.0
2: C5-C6-C7-C8 62°; C6-C7-C8-C9 88° | 2.1
3: C5-C6-C7-C8 -176°; C6-C7-C8-C9 -98° | 2.3
4: C5-C6-C7-C8 57°; C6-C7-C8-C9 86° | 10.0
5: C5-C6-C7-C8 70°; C6-C7-C8-C9 172° | 22.0

**NN(CCO)[C@@H]1C[C@@H](OCc2ncnnc2/C=N/O)O1**

1: H21-N1-N2-C3 66°; N1-N2-C3-C4 -79°; N2-C3-C4-O5 67°; C3-C4-O5-H27 -180°; N1-N2-C6-C7 49°; hydrogen bond N1-H···O5 2.23 Å | 0.0
2: H21-N1-N2-C3 -76°; N1-N2-C3-C4 -75°; N2-C3-C4-O5 -59°; C3-C4-O5-H27 50°; N1-N2-C6-C7 163° | 1.4
3: H21-N1-N2-C3 -40°; N1-N2-C3-C4 -74°; N2-C3-C4-O5 -179°; C3-C4-O5-H27 -70°; N1-N2-C6-C7 49° | 11.8
4: H21-N1-N2-C3 78°; N1-N2-C3-C4 67°; N2-C3-C4-O5 -74°; C3-C4-O5-H27 47°; N1-N2-C6-C7 -76° | 12.3
5: H21-N1-N2-C3 85°; N1-N2-C3-C4 77°; N2-C3-C4-O5 59°; C3-C4-O5-H27 -49°; N1-N2-C6-C7 177° | 15.6

**NN(CCO)[C@@H]1C[C@@H](OCc2ncnnc2/C=N\O)O1**

1: H21-N1-N2-C3 78°; N1-N2-C3-C4 73°; N2-C3-C4-O5 59°; C3-C4-O5-H27 -49°; N1-N2-C6-C7 48° | 0.0
2: H21-N1-N2-C3 49°; N1-N2-C3-C4 78°; N2-C3-C4-O5 -66°; C3-C4-O5-H27 -71°; N1-N2-C6-C7 -174° | 6.5
3: H21-N1-N2-C3 -90°; N1-N2-C3-C4 61°; N2-C3-C4-O5 73°; C3-C4-O5-H27 -104°; N1-N2-C6-C7 173°; hydrogen bond O5-H···N18 2.17 Å; hydrogen bond O19-H···O5 2.08 Å | 10.8